**Enthalpies of homolysis (calculated, isolated molecules, 298.15 K, ±0.02 eV)**

**CCSC1CCCC1O**

| bond | radicals formed | enthalpy of homolysis (eV) |
| --- | --- | --- |
| C-C | methyl radical, [CH3] + [CH2]SC1CCCC1O | 3.583 |
| C-S | ethyl radical, [CH2]C + OC1CCCC1[S] | 3.187 |
| C-S | CC[S] + OC1[CH]CCC1 | 3.182 |
| C-O | CCSC1[CH]CCC1 + hydroxyl radical, [OH] | 4.139 |
| C-H | [CH2]CSC1CCCC1O + hydrogen atom, [H] | 4.357 |
| C-H | C[CH]SC1CCCC1O + hydrogen atom, [H] | 4.034 |
| C-H | CCS[C]1CCCC1O + hydrogen atom, [H] | 3.961 |
| C-H | CCSC1[CH]CCC1O + hydrogen atom, [H] | 4.196 |
| C-H | CCSC1C[CH]CC1O + hydrogen atom, [H] | 4.205 |
| C-H | CCSC1CC[CH]C1O + hydrogen atom, [H] | 4.280 |
| C-H | CCSC1CCC[C]1O + hydrogen atom, [H] | 4.020 |
| O-H | CCSC1CCCC1[O] + hydrogen atom, [H] | 4.608 |

**CC#CC=CB(O)O**

| bond | radicals formed | enthalpy of homolysis (eV) |
| --- | --- | --- |
| C-C | methyl radical, [CH3] + [C]#CC=CB(O)O | 5.379 |
| C-C | [C]#CC + [CH]=CB(O)O | 5.983 |
| C-B | [CH]=CC#CC + O[B]O | 5.223 |
| B-O | CC#CC=C[B]O + hydroxyl radical, [OH] | 6.574 |
| C-H | [CH2]C#CC=CB(O)O + hydrogen atom, [H] | 3.878 |
| C-H | CC#C[C]=CB(O)O + hydrogen atom, [H] | 4.326 |
| C-H | CC#CC=[C]B(O)O + hydrogen atom, [H] | 4.737 |
| O-H | CC#CC=CB([O])O + hydrogen atom, [H] | 5.061 |

**C#CCC(C)CC(N)=O**

| bond | radicals formed | enthalpy of homolysis (eV) |
| --- | --- | --- |
| C-C | [C]#C + [CH2]C(C)CC(N)=O | 5.507 |
| C-C | C#C[CH2] + C[CH]CC(N)=O | 3.421 |
| C-C | C#CC[CH]CC(N)=O + methyl radical, [CH3] | 3.924 |
| C-C | C#CC[CH]C + [CH2]C(N)=O | 3.789 |
| C-C | C#CCC([CH2])C + N[C]=O | 3.852 |
| C-N | C#CCC(C)C[C]=O + amino radical, [NH2] | 4.308 |
| C-H | [C]#CCC(C)CC(N)=O + hydrogen atom, [H] | 5.754 |
| C-H | C#C[CH]C(C)CC(N)=O + hydrogen atom, [H] | 3.907 |
| C-H | C#CC[C](C)CC(N)=O + hydrogen atom, [H] | 4.224 |
| C-H | C#CCC([CH2])CC(N)=O + hydrogen atom, [H] | 4.433 |
| C-H | C#CCC(C)[CH]C(N)=O + hydrogen atom, [H] | 4.144 |
| N-H | C#CCC(C)CC([NH])=O + hydrogen atom, [H] | 4.879 |

**NC(=O)N1CCCO1**

| bond | radicals formed | enthalpy of homolysis (eV) |
| --- | --- | --- |
| C-N | amino radical, [NH2] + O=[C]N1CCCO1 | 4.396 |
| C-N | N[C]=O + C1C[N]OC1 | 3.172 |
| N-H | [NH]C(=O)N1CCCO1 + hydrogen atom, [H] | 4.916 |
| C-H | NC(=O)N1[CH]CCO1 + hydrogen atom, [H] | 4.142 |
| C-H | NC(=O)N1C[CH]CO1 + hydrogen atom, [H] | 4.305 |
| C-H | NC(=O)N1CC[CH]O1 + hydrogen atom, [H] | 4.145 |

**OC(CF)C(O)CCl**

| bond | radicals formed | enthalpy of homolysis (eV) |
| --- | --- | --- |
| C-O | hydroxyl radical, [OH] + OC([CH]CF)CCl | 4.267 |
| C-C | O[CH]C(O)CCl + [CH2]F | 3.824 |
| C-F | [CH2]C(O)C(O)CCl + fluorine atom, [F] | 4.919 |
| C-C | O[CH]CF + O[CH]CCl | 3.606 |
| C-O | OC([CH]CCl)CF + hydroxyl radical, [OH] | 4.189 |
| C-C | O[CH]C(O)CF + [CH2]Cl | 3.713 |
| C-Cl | [CH2]C(O)C(O)CF + chlorine atom, [Cl] | 3.702 |
| O-H | [O]C(CF)C(O)CCl + hydrogen atom, [H] | 4.725 |
| C-H | O[C](CF)C(O)CCl + hydrogen atom, [H] | 4.020 |
| C-H | OC([CH]F)C(O)CCl + hydrogen atom, [H] | 4.387 |
| C-H | O[C](CCl)C(O)CF + hydrogen atom, [H] | 4.074 |
| O-H | [O]C(CCl)C(O)CF + hydrogen atom, [H] | 4.724 |
| C-H | OC([CH]Cl)C(O)CF + hydrogen atom, [H] | 4.309 |

**CSC(=O)CCCl**

| bond | radicals formed | enthalpy of homolysis (eV) |
| --- | --- | --- |
| C-S | methyl radical, [CH3] + O=C([S])CCCl | 3.392 |
| C-S | C[S] + O=[C]CCCl | 3.271 |
| C-C | CS[C]=O + [CH2]CCl | 3.554 |
| C-C | [CH2]C(=O)SC + [CH2]Cl | 3.603 |
| C-Cl | [CH2]CC(=O)SC + chlorine atom, [Cl] | 3.656 |
| C-H | [CH2]SC(=O)CCCl + hydrogen atom, [H] | 4.156 |
| C-H | CSC(=O)[CH]CCl + hydrogen atom, [H] | 4.064 |
| C-H | CSC(=O)C[CH]Cl + hydrogen atom, [H] | 4.271 |

**O=C(O)NC1CO1**

| bond | radicals formed | enthalpy of homolysis (eV) |
| --- | --- | --- |
| C-O | O=[C]NC1CO1 + hydroxyl radical, [OH] | 4.773 |
| C-N | O=[C]O + [NH]C1CO1 | 4.243 |
| C-N | [NH]C(=O)O + [CH]1CO1 | 4.536 |
| O-H | [O]C(=O)NC1CO1 + hydrogen atom, [H] | 4.816 |
| N-H | O=C(O)[N]C1CO1 + hydrogen atom, [H] | 4.678 |
| C-H | O=C(O)N[C]1CO1 + hydrogen atom, [H] | 4.486 |
| C-H | O=C(O)NC1[CH]O1 + hydrogen atom, [H] | 4.428 |

**2-propynylthiophene, CC#Cc1cccs1**

| bond | radicals formed | enthalpy of homolysis (eV) |
| --- | --- | --- |
| C-C | methyl radical, [CH3] + [C]#Cc1cccs1 | 5.181 |
| C-C | [C]#CC + [c]1cccs1 | 6.262 |
| C-H | [CH2]C#Cc1cccs1 + hydrogen atom, [H] | 3.791 |
| C-H | CC#Cc1[c]ccs1 + hydrogen atom, [H] | 5.046 |
| C-H | CC#Cc1c[c]cs1 + hydrogen atom, [H] | 5.008 |
| C-H | CC#Cc1cc[c]s1 + hydrogen atom, [H] | 5.091 |